## Conformers, computed (gas phase, atoms numbered as in the SMILES, hydrogens last, ±0.004 eV)

### C[Si](C)(C)c1cc(CO[C@@H]2CCOC2)ccn1

conformer	shape	relative energy (eV)
1	C1-Si2-C5-C6 120°; C6-C7-C8-O9 -3°; C7-C8-O9-C10 -101°; C8-O9-C10-C11 179°	0.000
2	C1-Si2-C5-C6 6°; C6-C7-C8-O9 149°; C7-C8-O9-C10 -72°; C8-O9-C10-C11 -81°	0.011
3	C1-Si2-C5-C6 -2°; C6-C7-C8-O9 26°; C7-C8-O9-C10 73°; C8-O9-C10-C11 -169°	0.015
4	C1-Si2-C5-C6 122°; C6-C7-C8-O9 -15°; C7-C8-O9-C10 177°; C8-O9-C10-C11 -170°	0.034
5	C1-Si2-C5-C6 166°; C6-C7-C8-O9 17°; C7-C8-O9-C10 -176°; C8-O9-C10-C11 -169°	0.070

### C[Si](C)(C)c1cc(Cc2nccnn2)co1

conformer	shape	relative energy (eV)
1	C1-Si2-C5-C6 118°; C6-C7-C8-C9 64°; C7-C8-C9-N10 89°	0.000
2	C1-Si2-C5-C6 8°; C6-C7-C8-C9 66°; C7-C8-C9-N10 88°	0.002
3	C1-Si2-C5-C6 -5°; C6-C7-C8-C9 65°; C7-C8-C9-N10 -75°	0.006
4	C1-Si2-C5-C6 -4°; C6-C7-C8-C9 -69°; C7-C8-C9-N10 72°	0.006
5	C1-Si2-C5-C6 -120°; C6-C7-C8-C9 159°; C7-C8-C9-N10 76°	0.055

### C[Si](C)(C)c1cc(/N=C/C2CC2)ccn1

conformer	shape	relative energy (eV)
1	C1-Si2-C5-C6 -120°; C6-C7-N8-C9 50°; N8-C9-C10-C11 147°	0.000
2	C1-Si2-C5-C6 2°; C6-C7-N8-C9 -132°; N8-C9-C10-C11 147°	0.005
3	C1-Si2-C5-C6 4°; C6-C7-N8-C9 -50°; N8-C9-C10-C11 -40°	0.009
4	C1-Si2-C5-C6 121°; C6-C7-N8-C9 -132°; N8-C9-C10-C11 -31°	0.011
5	C1-Si2-C5-C6 67°; C6-C7-N8-C9 49°; N8-C9-C10-C11 146°	0.042

### C[Si](C)(C)c1cc(NCc2n[nH]nc2Cl)cnn1

conformer	shape	relative energy (eV)
1	C1-Si2-C5-C6 0°; C6-C7-N8-C9 17°; C7-N8-C9-C10 61°; N8-C9-C10-N11 -117°	0.000
2	C1-Si2-C5-C6 168°; C6-C7-N8-C9 20°; C7-N8-C9-C10 59°; N8-C9-C10-N11 56°	0.021
3	C1-Si2-C5-C6 117°; C6-C7-N8-C9 159°; C7-N8-C9-C10 -58°; N8-C9-C10-N11 122°	0.037
4	C1-Si2-C5-C6 -125°; C6-C7-N8-C9 13°; C7-N8-C9-C10 174°; N8-C9-C10-N11 -18°	0.040

### C[Si](C)(C)c1cc(NN)cc2cc(S(N)(=O)=O)ncc12

conformer	shape	relative energy (eV)
1	C1-Si2-C5-C6 -1°; C6-C7-N8-N9 163°; C7-N8-N9-H32 81°; C12-C13-S14-N15 136°; C13-S14-N15-H36 59°	0.000
2	C1-Si2-C5-C6 118°; C6-C7-N8-N9 163°; C7-N8-N9-H32 81°; C12-C13-S14-N15 123°; C13-S14-N15-H36 -130°	0.063
3	C1-Si2-C5-C6 118°; C6-C7-N8-N9 28°; C7-N8-N9-H32 94°; C12-C13-S14-N15 124°; C13-S14-N15-H36 -131°	0.133
4	C1-Si2-C5-C6 179°; C6-C7-N8-N9 -164°; C7-N8-N9-H32 37°; C12-C13-S14-N15 124°; C13-S14-N15-H36 101°	0.168
5	C1-Si2-C5-C6 0°; C6-C7-N8-N9 164°; C7-N8-N9-H32 81°; C12-C13-S14-N15 -1°; C13-S14-N15-H36 -118°	0.177

### C[Si](C)(C)c1cc(NN)ccc1[N+](=O)[O-]

conformer	shape	relative energy (eV)
1	C1-Si2-C5-C6 114°; C6-C7-N8-N9 -161°; C7-N8-N9-H27 37°; C11-C12-N13-O14 179°	0.000
2	C1-Si2-C5-C6 1°; C6-C7-N8-N9 21°; C7-N8-N9-H27 38°; C11-C12-N13-O14 0°	0.002
3	C1-Si2-C5-C6 -115°; C6-C7-N8-N9 163°; C7-N8-N9-H27 144°; C11-C12-N13-O14 0°	0.023
4	C1-Si2-C5-C6 -116°; C6-C7-N8-N9 20°; C7-N8-N9-H27 96°; C11-C12-N13-O14 3°	0.036